Tautomeric equilibria, computed (isolated molecules, 298.15 K, from a machine-learned potential, ±0.02 eV)

tautomer A: tautomer B; ΔH (A to B) (eV); ΔG (A to B) (eV); B at equilibrium (%)
CSC(O)C(=O)OCC(C)C: CSC(=O)C(O)OCC(C)C; 0.339; 0.316; <1
CSC(O)C(=O)OCC(C)C: CSC(O)=C(O)OCC(C)C; 1.126; 1.097; <1